# Reaction enthalpies from bond strengths (calculated, isolated molecules, 298.15 K, bond dissociation enthalpies in kcal/mol, ±0.5 kcal/mol)

O=NC(CCl)c1ccc(F)cc1 + chlorine, ClCl -> O=NC(Cl)(CCl)c1ccc(F)cc1 + hydrogen chloride, Cl
Broken: C-H in O=NC(CCl)c1ccc(F)cc1 65.5, Cl-Cl in chlorine, ClCl 57.8
Formed: C-Cl in O=NC(Cl)(CCl)c1ccc(F)cc1 46.6, H-Cl in hydrogen chloride, Cl 103.0
ΔH = 123.3 - 149.6 = -26.3 kcal/mol

ClCN1C=CNC=C1 + methane, C -> chloromethane, CCl + CN1C=CNC=C1
Broken: Cl-C in ClCN1C=CNC=C1 78.1, C-H in methane, C 104.7
Formed: Cl-C in chloromethane, CCl 83.6, C-H in CN1C=CNC=C1 89.5
ΔH = 182.8 - 173.1 = 9.7 kcal/mol

Cc1cscc1C1CC1 + hydrogen peroxide, OO -> water, O + OCc1cscc1C1CC1
Broken: H-C in Cc1cscc1C1CC1 89.9, O-O in hydrogen peroxide, OO 50.1
Formed: H-O in water, O 118.6, C-O in OCc1cscc1C1CC1 81.1
ΔH = 140.0 - 199.7 = -59.7 kcal/mol